**Calculated vibrations of O=C(O)c1ccc2cc(F)oc2c1, C9H5FO3 (gas phase, harmonic)**

Harmonic vibrations (cm^-1): 59, 91, 160, 178, 274, 307, 333, 362, 435, 481, 532, 550, 559, 621, 648, 654, 688, 752, 761, 772, 793, 852, 857, 912, 949, 988, 1007, 1085, 1134, 1167, 1184, 1221, 1279, 1320, 1370, 1388, 1402, 1468, 1526, 1628, 1667, 1686, 1798, 3202, 3218, 3236, 3286, 3783
Zero-point energy: 327 kJ/mol
Entropy at 298.15 K (vibrations below 60 cm^-1 counted as 60): 408.8 J/(mol K)
Rotational constants (GHz): 2.393, 0.434, 0.367